**Conformers, calculated (gas phase, atoms numbered as in the SMILES, hydrogens last, machine-learned potential, ±0.4 kJ/mol)**

CCc1nc(SCCCO)c[nH]1

conformer: shape, energy above the lowest (kJ/mol)
1: C1-C2-C3-N4 -39°; N4-C5-S6-C7 46°; C5-S6-C7-C8 -110°; S6-C7-C8-C9 64°; C7-C8-C9-O10 58°; hydrogen bond O10-H···N4 1.89 Å, 0.00
2: C1-C2-C3-N4 -42°; N4-C5-S6-C7 -11°; C5-S6-C7-C8 -69°; S6-C7-C8-C9 147°; C7-C8-C9-O10 -66°; hydrogen bond O10-H···N4 1.93 Å, 11.46
3: C1-C2-C3-N4 21°; N4-C5-S6-C7 68°; C5-S6-C7-C8 -99°; S6-C7-C8-C9 77°; C7-C8-C9-O10 -81°; hydrogen bond O10-H···N4 1.86 Å, 12.20
4: C1-C2-C3-N4 34°; N4-C5-S6-C7 -62°; C5-S6-C7-C8 101°; S6-C7-C8-C9 -81°; C7-C8-C9-O10 79°; hydrogen bond O10-H···N4 1.85 Å, 12.27
5: C1-C2-C3-N4 -81°; N4-C5-S6-C7 75°; C5-S6-C7-C8 -61°; S6-C7-C8-C9 -48°; C7-C8-C9-O10 -50°, 20.07

CCc1nc2c(Br)cc(Oc3nccc4nscc34)cc2[nH]1

1: C1-C2-C3-N4 0°; C8-C9-O10-C11 72°; C9-O10-C11-N12 7°, 0.00
2: C1-C2-C3-N4 -88°; C8-C9-O10-C11 90°; C9-O10-C11-N12 2°, 1.11
3: C1-C2-C3-N4 91°; C8-C9-O10-C11 99°; C9-O10-C11-N12 1°, 1.20
4: C1-C2-C3-N4 90°; C8-C9-O10-C11 74°; C9-O10-C11-N12 4°, 1.29
5: C1-C2-C3-N4 79°; C8-C9-O10-C11 -102°; C9-O10-C11-N12 2°, 1.44

CCc1nc2c(nc1C(=O)C[C@@H](N)OC(F)(F)F)NCCC2

1: C1-C2-C3-N4 89°; N7-C8-C9-O10 -161°; C8-C9-C11-C12 62°; C9-C11-C12-N13 54°; C11-C12-N13-H31 179°, 0.00
2: C1-C2-C3-N4 101°; N7-C8-C9-O10 158°; C8-C9-C11-C12 -55°; C9-C11-C12-N13 -168°; C11-C12-N13-H31 -179°, 1.94
3: C1-C2-C3-N4 -90°; N7-C8-C9-O10 163°; C8-C9-C11-C12 -94°; C9-C11-C12-N13 57°; C11-C12-N13-H31 54°, 4.83
4: C1-C2-C3-N4 103°; N7-C8-C9-O10 161°; C8-C9-C11-C12 -146°; C9-C11-C12-N13 71°; C11-C12-N13-H31 61°, 9.18

CCc1nc2c(nc1OC(F)(F)F)N(CO)CC2

1: C1-C2-C3-N4 95°; N7-C8-O9-C10 3°; C8-O9-C10-F11 179°; C6-N14-C15-O16 63°; N14-C15-O16-H26 -77°, 0.00
2: C1-C2-C3-N4 -90°; N7-C8-O9-C10 -7°; C8-O9-C10-F11 65°; C6-N14-C15-O16 63°; N14-C15-O16-H26 -76°, 0.15
3: C1-C2-C3-N4 95°; N7-C8-O9-C10 -9°; C8-O9-C10-F11 -58°; C6-N14-C15-O16 -71°; N14-C15-O16-H26 65°; hydrogen bond O16-H···N7 2.29 Å, 8.79
4: C1-C2-C3-N4 -96°; N7-C8-O9-C10 -11°; C8-O9-C10-F11 66°; C6-N14-C15-O16 -70°; N14-C15-O16-H26 65°; hydrogen bond O16-H···N7 2.27 Å, 8.80
5: C1-C2-C3-N4 95°; N7-C8-O9-C10 -9°; C8-O9-C10-F11 -176°; C6-N14-C15-O16 146°; N14-C15-O16-H26 -65°, 8.83